# Computed geometry (gas phase, Å, at the energy minimum)

## C#C[C@H]1COC[C@@H](Cl)C1, C7H9ClO

18
C#C[C@H]1COC[C@@H](Cl)C1
H 1.7650 0.0599 -0.5219
H 0.7035 -1.8854 2.2610
H -1.4661 -1.1532 1.3759
O 0.9303 -1.6600 0.2661
C -0.3569 0.0288 -0.9025
H 1.2596 -1.1987 -1.6682
C -0.2044 1.8734 -2.8196
H 1.4409 -0.3415 1.7806
H -1.7422 1.0989 0.3886
H -0.1382 2.6108 -3.5802
C 0.9898 -0.6813 -0.7515
C -0.7490 0.6567 0.4423
H -0.0423 1.4529 0.6852
C -0.2918 1.0333 -1.9596
C 0.6721 -1.0821 1.5301
H -1.0996 -0.7254 -1.1749
C -0.6881 -0.4064 1.5212
Cl -0.9826 0.3193 3.1274

Rotational constants (GHz): 2.450, 0.852, 0.662

## CN(Cc1ccco1)[N+](=O)[O-], C6H8N2O3

19
CN(Cc1ccco1)[N+](=O)[O-]
C -1.1018 2.2970 -0.7619
H 1.1165 0.5817 1.6754
C 0.7300 -0.7717 -0.8793
N 0.2494 -1.9200 1.1615
O -0.5543 -2.5659 0.5055
H -0.9637 3.3607 -0.7133
H -3.2215 1.8271 -0.7772
C -0.3551 0.2437 -0.8794
H 1.6116 -0.3769 -1.3793
H 2.5317 0.3684 0.6229
C 1.8279 -0.1413 1.2745
C -2.1972 1.5014 -0.7984
N 1.1719 -1.1585 0.4643
O 0.0350 1.5521 -0.8078
H -2.2786 -0.7541 -0.9060
H 0.4060 -1.6669 -1.3962
O 0.3412 -1.9205 2.3777
C -1.7092 0.1577 -0.8734
H 2.3603 -0.6139 2.0905

Rotational constants (GHz): 2.149, 0.802, 0.707

## OCC(=S)C1CCC1, C6H10OS

18
OCC(=S)C1CCC1
H -0.8359 0.1925 1.1775
H 2.6110 1.5530 0.9488
H -1.6629 -2.0543 -2.3201
H -0.0864 2.1924 -0.0652
C 1.5881 1.2455 1.1477
H 1.2208 1.7707 2.0276
H -2.5688 -0.8380 -0.1698
C -1.9194 -0.6618 -1.0371
C 1.2982 -0.2691 1.2275
C 0.5807 1.3354 -0.0171
H 1.2307 -0.7311 2.2092
S 0.3697 -2.1316 -1.2494
H 1.0704 1.1957 -0.9801
O -2.3573 -1.4048 -2.1334
H -1.9846 0.4080 -1.2660
H 1.9805 -0.8425 0.6031
C -0.0222 -0.0165 0.4785
C -0.5126 -0.9437 -0.5818

Rotational constants (GHz): 3.119, 1.090, 0.889

## COC[C@H]1C[C@H]1OC, C6H12O2

20
COC[C@H]1C[C@H]1OC
H 2.4141 -0.3047 -1.6167
H -0.5494 2.2230 1.2953
H 2.6016 -2.0417 -1.2840
C -0.9959 1.3099 1.6626
C 0.9995 0.1199 0.5481
H 3.3051 -0.8426 -0.1767
C -0.2917 0.0224 1.2923
H 1.8227 0.3417 1.2387
H 0.9458 0.9312 -0.1867
H -0.3497 -0.7930 2.0000
H -0.7737 -0.8269 -1.5099
O 1.2511 -1.1113 -0.1038
H -1.4827 1.3832 2.6222
H -1.5926 0.3150 -2.6115
O -1.5483 0.9107 -0.6802
C 2.4560 -1.0655 -0.8306
C -1.6162 -0.1434 -1.6270
H -2.5495 -0.7025 -1.5154
H -2.4673 -0.1499 0.8630
C -1.5788 0.4244 0.6202

Rotational constants (GHz): 2.928, 1.473, 1.088